Geometry, computed (isolated molecules, Å, at the energy minimum)

11
C4H3FO3
H -1.742 -0.158 -0.829
C -0.165 -0.756 0.599
O 1.377 0.581 -0.584
O -0.004 1.532 -2.081
C -0.937 0.249 -0.228
H -0.207 -1.762 0.180
C 0.123 0.874 -1.104
F -0.569 -0.815 1.902
C 1.273 -0.256 0.508
O 2.190 -0.515 1.211
H -1.338 1.026 0.424

Structure: O=C1C[C@H](F)C(=O)O1

15
C5H3F3O4
C -0.181 1.091 2.007
H -1.097 -0.658 1.240
H 0.259 0.988 -0.904
O -0.694 1.635 2.926
C -0.295 -1.224 -1.882
C 1.563 0.450 0.683
H -1.708 0.835 0.517
F 0.073 -0.377 -2.842
O 1.201 1.070 1.856
O 0.429 -1.066 -0.757
F -1.601 -1.018 -1.667
C 0.305 0.205 -0.144
F -0.124 -2.454 -2.308
C -0.817 0.328 0.870
O 2.685 0.196 0.404

Structure: O=C1C[C@H](OC(F)(F)F)C(=O)O1